Calculated electron affinities of radicals (gas phase, 298.15 K, ±0.5 kcal/mol)

| radical | anion | electron affinity (kcal/mol) |
| --- | --- | --- |
| COC[C](N)C(=O)NCc1ccc(F)cc1 | COC[C-](N)C(=O)NCc1ccc(F)cc1 | 30.4 |
| COCC([NH])C(=O)NCc1ccc(F)cc1 | COCC([NH-])C(=O)NCc1ccc(F)cc1 | 39.1 |
| [CH2]C(=O)NC1CCC(Cl)C1 | [CH2-]C(=O)NC1CCC(Cl)C1 | 41.2 |
| CSC1=CC=C(C(N)=O)[N]1 | CSc1ccc(C(N)=O)[n-]1 | 59.3 |
| [O]CC(Br)c1cccs1 | [O-]CC(Br)c1cccs1 | 60.6 |
| CC(=O)[N]C1CCC(Cl)C1 | CC(=O)[N-]C1CCC(Cl)C1 | 68.0 |
| CSc1ccc(C([NH])=O)[nH]1 | CSc1ccc(C([NH-])=O)[nH]1 | 73.1 |
| FC(F)[N]c1cnns1 | FC(F)[N-]c1cnns1 | 73.9 |
| COCC(N)C(=O)[N]Cc1ccc(F)cc1 | COCC(N)C(=O)[N-]Cc1ccc(F)cc1 | 76.0 |
| CC(CC(F)(F)F)P([O])(=O)O | CC(CC(F)(F)F)P(=O)([O-])O | 105.4 |